Calculated conformers (gas phase, atoms numbered as in the SMILES, hydrogens last, from a machine-learned potential, ±0.004 eV)

**N#CCN1C=CCC1**

conformer,shape,ΔE (eV)
1,C2-C3-N4-C5 65°,0.000
2,C2-C3-N4-C5 170°,0.041
3,C2-C3-N4-C5 60°,0.052

**O=C(O)CN1C=CCC1**

conformer,shape,ΔE (eV)
1,O1-C2-O3-H10 -179°; O1-C2-C4-N5 161°; C2-C4-N5-C6 153°,0.000
2,O1-C2-O3-H10 0°; O1-C2-C4-N5 -6°; C2-C4-N5-C6 -164°,0.031
3,O1-C2-O3-H10 1°; O1-C2-C4-N5 7°; C2-C4-N5-C6 -65°,0.046
4,O1-C2-O3-H10 0°; O1-C2-C4-N5 -8°; C2-C4-N5-C6 66°,0.053

**O=C(O)N1C=CCC1**

conformer,shape,ΔE (eV)
1,O1-C2-O3-H9 0°; O1-C2-N4-C5 180°,0.000
2,O1-C2-O3-H9 0°; O1-C2-N4-C5 0°,0.010
3,O1-C2-O3-H9 -179°; O1-C2-N4-C5 1°,0.307

**O=CN1C=CCC1**

conformer,shape,ΔE (eV)
1,O1-C2-N3-C4 -179°,0.000
2,O1-C2-N3-C4 1°,0.062

**OB(O)N1C=CCC1**

conformer,shape,ΔE (eV)
1,H9-O1-B2-O3 -180°; O1-B2-O3-H10 0°; O1-B2-N4-C5 -177°,0.000
2,H9-O1-B2-O3 1°; O1-B2-O3-H10 0°; O1-B2-N4-C5 -177°,0.071
3,H9-O1-B2-O3 -177°; O1-B2-O3-H10 -176°; O1-B2-N4-C5 -173°,0.148

**C#CC[C@@H]1COC1=O**

conformer,shape,ΔE (eV)
1,C2-C3-C4-C5 -73°,0.000
2,C2-C3-C4-C5 45°,0.007
3,C2-C3-C4-C5 172°,0.074